**Conformers, computed (gas phase, atoms numbered as in the SMILES, hydrogens last, machine-learned potential, ±0.4 kJ/mol)**

CC(C)[C@]1(Cl)C[C@H](C)C[C@@H]2C[C@H](N)[C@H]21

conformer: shape | ΔE (kJ/mol)
1: C1-C2-C4-Cl5 69°; C11-C12-N13-H34 76°; C2 on C4 equatorial; Cl5 on C4 axial; C8 on C7 equatorial; C11 on C10 equatorial; C12 on C14 equatorial | 0.0
2: C1-C2-C4-Cl5 -167°; C11-C12-N13-H34 80°; C2 on C4 equatorial; Cl5 on C4 axial; C8 on C7 equatorial; C11 on C10 equatorial; C12 on C14 equatorial | 2.9
3: C1-C2-C4-Cl5 -54°; C11-C12-N13-H34 179°; C2 on C4 equatorial; Cl5 on C4 axial; C8 on C7 equatorial; C11 on C10 equatorial; C12 on C14 equatorial | 4.2
4: C1-C2-C4-Cl5 67°; C11-C12-N13-H34 -61°; C2 on C4 equatorial; Cl5 on C4 axial; C8 on C7 equatorial; C11 on C10 equatorial; C12 on C14 equatorial | 5.0
5: C1-C2-C4-Cl5 -175°; C11-C12-N13-H34 55°; C2 on C4 equatorial; Cl5 on C4 axial; C8 on C7 equatorial; C11 on C10 equatorial; C12 on C14 equatorial | 8.8

CC(C)[C@]1(Cl)C[C@H](C)C[C@@H]2C[C@@H](N)[C@H]21

1: C1-C2-C4-Cl5 -64°; C11-C12-N13-H34 53°; C2 on C4 equatorial; Cl5 on C4 axial; C8 on C7 equatorial; C11 on C10 equatorial; C12 on C14 equatorial | 0.0
2: C1-C2-C4-Cl5 -64°; C11-C12-N13-H34 55°; C2 on C4 equatorial; Cl5 on C4 axial; C8 on C7 equatorial; C11 on C10 equatorial; C12 on C14 equatorial | 4.3
3: C1-C2-C4-Cl5 -168°; C11-C12-N13-H34 53°; C2 on C4 equatorial; Cl5 on C4 axial; C8 on C7 equatorial; C11 on C10 equatorial; C12 on C14 equatorial | 5.3
4: C1-C2-C4-Cl5 173°; C11-C12-N13-H34 159°; C2 on C4 equatorial; Cl5 on C4 axial; C8 on C7 equatorial; C11 on C10 equatorial; C12 on C14 equatorial | 8.1

C[C@H]1C[C@H]2C[C@H](NC(=O)c3ccc4ncnnc4c3)C[C@H]21

1: C5-C6-N7-C8 161°; C6-N7-C8-O9 -4°; N7-C8-C10-C11 -158° | 0.0
2: C5-C6-N7-C8 162°; C6-N7-C8-O9 -6°; N7-C8-C10-C11 24° | 5.2
3: C5-C6-N7-C8 104°; C6-N7-C8-O9 1°; N7-C8-C10-C11 23° | 7.5
4: C5-C6-N7-C8 -61°; C6-N7-C8-O9 2°; N7-C8-C10-C11 -157° | 7.8
5: C5-C6-N7-C8 171°; C6-N7-C8-O9 1°; N7-C8-C10-C11 162° | 10.3

C[C@H]1C[C@H]2C[C@H](O)C[C@H](NCc3nnno3)[C@@]23OCN[C@]13/C=N\O

1: C5-C6-O7-H35 66°; C8-C9-N10-C11 60°; C9-N10-C11-C12 55°; N10-C11-C12-N13 -109°; N20-C21-C22-N23 -54°; hydrogen bond N20-H···O24 2.06 Å | 0.0
2: C5-C6-O7-H35 -61°; C8-C9-N10-C11 61°; C9-N10-C11-C12 54°; N10-C11-C12-N13 -115°; N20-C21-C22-N23 -53°; hydrogen bond N20-H···O24 2.06 Å | 0.9
3: C5-C6-O7-H35 66°; C8-C9-N10-C11 152°; C9-N10-C11-C12 -178°; N10-C11-C12-N13 21°; N20-C21-C22-N23 -53°; hydrogen bond N20-H···O24 2.05 Å | 1.3
4: C5-C6-O7-H35 65°; C8-C9-N10-C11 57°; C9-N10-C11-C12 62°; N10-C11-C12-N13 9°; N20-C21-C22-N23 -53°; hydrogen bond N20-H···O24 2.06 Å | 1.6
5: C5-C6-O7-H35 170°; C8-C9-N10-C11 67°; C9-N10-C11-C12 -85°; N10-C11-C12-N13 131°; N20-C21-C22-N23 -53°; hydrogen bond N20-H···O24 2.06 Å | 4.8

C[C@H]1C[C@H]2C[C@@H](O)C[C@H](NCc3nnno3)[C@@]23OCN[C@@]13/C=N\O

1: C5-C6-O7-H35 -59°; C8-C9-N10-C11 86°; C9-N10-C11-C12 74°; N10-C11-C12-N13 -76°; N20-C21-C22-N23 159°; C3 on C4 equatorial; O7 on C6 equatorial; N10 on C9 axial; O18 on C17 axial; C21 on C17 equatorial; hydrogen bond N10-H···O24 2.02 Å | 0.0
2: C5-C6-O7-H35 -178°; C8-C9-N10-C11 101°; C9-N10-C11-C12 -166°; N10-C11-C12-N13 16°; N20-C21-C22-N23 -17°; C3 on C4 equatorial; O7 on C6 equatorial; N10 on C9 axial; O18 on C17 axial; C21 on C17 equatorial; hydrogen bond O24-H···N20 1.76 Å | 6.1
3: C5-C6-O7-H35 65°; C8-C9-N10-C11 107°; C9-N10-C11-C12 -63°; N10-C11-C12-N13 -42°; N20-C21-C22-N23 -44°; C3 on C4 equatorial; O7 on C6 equatorial; N10 on C9 axial; O18 on C17 axial; C21 on C17 equatorial | 9.3
4: C5-C6-O7-H35 63°; C8-C9-N10-C11 81°; C9-N10-C11-C12 86°; N10-C11-C12-N13 -81°; N20-C21-C22-N23 146°; C3 on C4 equatorial; O7 on C6 equatorial; N10 on C9 axial; O18 on C17 axial; C21 on C17 equatorial | 12.8
5: C5-C6-O7-H35 61°; C8-C9-N10-C11 89°; C9-N10-C11-C12 78°; N10-C11-C12-N13 -99°; N20-C21-C22-N23 60°; C3 on C4 equatorial; O7 on C6 equatorial; N10 on C9 axial; O18 on C17 axial; C21 on C17 equatorial | 21.2

C[C@H]1C[C@H]2C[C@@H](O)C[C@@H](NCc3nnno3)[C@]23OCN[C@@]13/C=N/O

1: C5-C6-O7-H35 -180°; C8-C9-N10-C11 -89°; C9-N10-C11-C12 -63°; N10-C11-C12-N13 -81°; N20-C21-C22-N23 108°; hydrogen bond N10-H···N20 2.02 Å | 0.0
2: C5-C6-O7-H35 57°; C8-C9-N10-C11 -58°; C9-N10-C11-C12 -59°; N10-C11-C12-N13 -21°; N20-C21-C22-N23 15°; hydrogen bond N10-H···N20 2.04 Å | 3.9
3: C5-C6-O7-H35 66°; C8-C9-N10-C11 -87°; C9-N10-C11-C12 -63°; N10-C11-C12-N13 -80°; N20-C21-C22-N23 112°; hydrogen bond N10-H···N20 2.03 Å | 4.9
4: C5-C6-O7-H35 68°; C8-C9-N10-C11 -101°; C9-N10-C11-C12 59°; N10-C11-C12-N13 -100°; N20-C21-C22-N23 17° | 9.6